Vibrations, calculated (gas phase, harmonic):

**Cc1cc(/C=N/O)cc(B(O)O)c1, C8H10BNO3**

Frequencies (harmonic, cm-1): 26, 45, 67, 97, 123, 154, 155, 220, 292, 310, 311, 377, 399, 402, 414, 447, 517, 530, 545, 561, 572, 683, 720, 722, 883, 897, 931, 948, 952, 972, 988, 990, 1013, 1021, 1044, 1067, 1153, 1187, 1269, 1288, 1298, 1343, 1387, 1399, 1418, 1445, 1468, 1477, 1497, 1516, 1644, 1646, 1680, 3040, 3106, 3120, 3129, 3173, 3177, 3187, 3846, 3882, 3885
Zero-point energy: 111.6 kcal/mol
Entropy at 298.15 K (vibrations below 60 cm^-1 counted as 60): 479.0 J/(mol K)
Rotational constants (GHz): 1.155, 0.444, 0.321

**CC(C)(C)/C=C/c1cccs1, C10H14S**

Frequencies (harmonic, cm-1): 30, 75, 94, 107, 219, 236, 277, 280, 290, 310, 344, 358, 428, 464, 478, 522, 587, 629, 704, 705, 759, 792, 822, 862, 873, 912, 945, 949, 962, 963, 985, 1050, 1052, 1064, 1099, 1205, 1232, 1244, 1261, 1310, 1321, 1341, 1392, 1397, 1402, 1427, 1477, 1486, 1491, 1495, 1510, 1510, 1526, 1565, 1698, 3024, 3026, 3031, 3100, 3103, 3107, 3108, 3110, 3111, 3113, 3168, 3207, 3225, 3255
Zero-point energy: 133.2 kcal/mol
Entropy at 298.15 K (vibrations below 60 cm^-1 counted as 60): 445.1 J/(mol K)
Rotational constants (GHz): 2.422, 0.439, 0.404

**CC(C)(C)/C=C\c1cccs1, C10H14S**

Frequencies (harmonic, cm-1): 34, 42, 86, 144, 208, 246, 262, 284, 286, 312, 371, 374, 412, 481, 540, 547, 578, 659, 698, 708, 748, 769, 812, 858, 869, 915, 925, 948, 955, 962, 996, 1053, 1056, 1061, 1093, 1145, 1222, 1247, 1250, 1268, 1324, 1383, 1396, 1401, 1419, 1439, 1482, 1485, 1490, 1493, 1507, 1512, 1525, 1569, 1689, 3025, 3027, 3035, 3099, 3102, 3104, 3110, 3121, 3122, 3138, 3148, 3212, 3226, 3254
Zero-point energy: 133.3 kcal/mol
Entropy at 298.15 K (vibrations below 60 cm^-1 counted as 60): 443.0 J/(mol K)
Rotational constants (GHz): 1.986, 0.571, 0.538

**CCc1cc(SC)ccc1/C=N/O, C10H13NOS**

Frequencies (harmonic, cm-1): 37, 48, 73, 111, 118, 138, 190, 192, 221, 250, 284, 298, 348, 372, 375, 405, 450, 498, 544, 548, 610, 687, 752, 755, 797, 835, 840, 882, 896, 961, 975, 984, 988, 991, 1002, 1063, 1092, 1127, 1150, 1210, 1251, 1277, 1297, 1319, 1326, 1355, 1360, 1415, 1436, 1448, 1477, 1494, 1504, 1505, 1520, 1527, 1598, 1641, 1673, 3039, 3045, 3050, 3086, 3119, 3120, 3135, 3143, 3149, 3182, 3195, 3208, 3844
Zero-point energy: 132.7 kcal/mol
Entropy at 298.15 K (vibrations below 60 cm^-1 counted as 60): 490.5 J/(mol K)
Rotational constants (GHz): 1.311, 0.363, 0.292

**CCc1cc(SC)ccc1/C=N\O, C10H13NOS**

Frequencies (harmonic, cm-1): 29, 44, 73, 96, 135, 148, 209, 217, 238, 254, 284, 305, 320, 377, 425, 451, 464, 532, 582, 607, 617, 711, 749, 754, 801, 827, 853, 880, 893, 916, 939, 976, 980, 990, 998, 1070, 1094, 1120, 1154, 1217, 1244, 1272, 1317, 1326, 1354, 1360, 1362, 1397, 1416, 1437, 1477, 1495, 1504, 1505, 1519, 1522, 1596, 1642, 1688, 3040, 3047, 3048, 3085, 3120, 3122, 3138, 3149, 3162, 3184, 3211, 3248, 3840
Zero-point energy: 133.2 kcal/mol
Entropy at 298.15 K (vibrations below 60 cm^-1 counted as 60): 485.3 J/(mol K)
Rotational constants (GHz): 1.105, 0.413, 0.313

**CCC(=O)C(=O)CCN, C6H11NO2**

Frequencies (harmonic, cm-1): 38, 61, 79, 114, 169, 203, 215, 288, 310, 333, 385, 468, 538, 582, 695, 757, 806, 841, 895, 918, 988, 1022, 1041, 1091, 1099, 1112, 1148, 1255, 1266, 1277, 1321, 1370, 1401, 1422, 1424, 1455, 1482, 1503, 1508, 1526, 1660, 1759, 1767, 3011, 3048, 3054, 3073, 3084, 3086, 3133, 3134, 3138, 3500, 3592
Zero-point energy: 106.4 kcal/mol
Entropy at 298.15 K (vibrations below 60 cm^-1 counted as 60): 423.2 J/(mol K)
Rotational constants (GHz): 2.498, 1.088, 0.950